Bonds broken and formed, calculated (gas phase, 298.15 K, bond dissociation enthalpies in kcal/mol, ±0.5 kcal/mol)

NNCOc1nnsn1 + CCl -> COCNN + Clc1nnsn1
Broken: O-C in NNCOc1nnsn1 110.6, C-Cl in CCl 83.6
Formed: O-C in COCNN 83.5, C-Cl in Clc1nnsn1 96.9
ΔH = 194.2 - 180.4 = 13.8 kcal/mol